## Enthalpies of isomers, computed (isolated molecules, 298.15 K, ±1.1 kJ/mol)

### C8H15NO

isomer: relative enthalpy (kJ/mol)
OCC[C@H]1C[C@@H]2NCC[C@@H]12: 108.5
OCC[C@H]1C[C@H]2NCC[C@@H]12: 4.0
OCC[C@H]1C[C@H]2NCC[C@H]12: 99.3
OCC[C@H]1C[C@@H]2NCC[C@H]12: 0.0

### C17H32N6O

CN([C@H]1CCN[C@@H]2C[C@H](N(N)C#N)C[C@H]2C1)[C@H](/C=N\O)C(C)(C)C: 0.2
CN([C@H]1CCN[C@H]2C[C@@H](N(N)C#N)C[C@@H]2C1)[C@@H](/C=N\O)C(C)(C)C: 3.9
CN([C@H]1CCN[C@@H]2C[C@H](N(N)C#N)C[C@H]2C1)[C@H](/C=N/O)C(C)(C)C: 0.0
CN([C@H]1CCN[C@H]2C[C@H](N(N)C#N)C[C@@H]2C1)[C@@H](/C=N/O)C(C)(C)C: 7.3